Deprotonation enthalpies (calculated, gas phase, 298.15 K, ±2 kJ/mol)

C=CC1CCC(N)CC1C#N

{"ion_formed": "C=CC1CCC(N)C[C-]1C#N", "atom": "C", "deprotonation_enthalpy_kj_per_mol": 1549}
{"ion_formed": "C=CC1CCC([NH-])CC1C#N", "atom": "N", "deprotonation_enthalpy_kj_per_mol": 1611}

C=CC1CCC(NC(C)=O)CC1C1CC1

{"ion_formed": "C=CC1CCC([N-]C(C)=O)CC1C1CC1", "atom": "N", "deprotonation_enthalpy_kj_per_mol": 1494}
{"ion_formed": "C=CC1CCC(NC([CH2-])=O)CC1C1CC1", "atom": "C", "deprotonation_enthalpy_kj_per_mol": 1568}